Isomers (computed, gas phase, 298.15 K)

C6H10S (±1.4 kJ/mol)

isomer: relative enthalpy (kJ/mol)
C=C/C(C)=C/SC: 0.0
C/C=C/C=C\SC: 3.3
C=C/C=C/CSC: 11.9
C#CC[C@H](C)CS: 64.4

C4H9BO3S (±1.7 kJ/mol)

CCSC(=O)CB(O)O: 0.0
O=CC[C@H](CS)B(O)O: 77.0

C15H17F (±3 kJ/mol)

CC(C)/C=C/C=C/C=C/c1ccc(F)cc1: 0.0
Fc1ccc([C@H]2C[C@@H]2/C=C/C2CCC2)cc1: 100.1

C4H4N2O2 (±0.8 kJ/mol)

O/N=C\c1ncco1: 0.0
O/N=C/c1ncco1: 0.9

C13H13FN2O3 (±3 kJ/mol)

COc1c(F)ccc2cncc(O[C@H]3CNCO3)c12: 0.0
C=Cc1ccc2c(c1F)[C@H](/C=N/O)C[C@@H]([N+](=O)[O-])C2: 281.6

C5H9NSi (±0.7 kJ/mol)

N#CCC/C=C/[SiH3]: 0.0
N#CCC/C=C\[SiH3]: 5.5